# Computed reaction thermochemistry (isolated molecules, 298.15 K, ±0.03 eV)

reaction: reaction enthalpy (eV) | ΔG (eV)
CON1CCN(C#N)CC1 + water, O = CON1CCN(C(N)=O)CC1: -1.265 | -0.762
CON1CCN(C#N)CC1 + chlorine, ClCl = CON1CCN(C#N)CC1Cl + hydrogen chloride, Cl: -1.283 | -1.244
CON1CCN(C(=O)O)CC1 + methylamine, CN = CNC(=O)N1CCN(OC)CC1 + water, O: 0.112 | 0.144
CON1CCN(C(=O)O)CC1 + methanol, CO = COC(=O)N1CCN(OC)CC1 + water, O: -0.175 | -0.123
CON1CCN(C(N)=O)CC1 + chlorine, ClCl = CON1CCN(C(N)=O)CC1Cl + hydrogen chloride, Cl: -1.450 | -1.405
CON1CCN(C(N)=O)CC1 + chlorine, ClCl = CON1CCN(C(N)=O)C(Cl)C1 + hydrogen chloride, Cl: -1.445 | -1.407
CON1CCN(C=O)CC1 + chlorine, ClCl = O=CN1CCN(OCCl)CC1 + hydrogen chloride, Cl: -1.403 | -1.361
CON1CCN(C=O)CC1 + hydrogen peroxide, OO = CON1CCN(C(=O)O)CC1 + water, O: -3.564 | -3.506
CON1CCN(CN)CC1 + chlorine, ClCl = CON1CCN(CN)C(Cl)C1 + hydrogen chloride, Cl: -1.314 | -1.286
CON1CCN(CN)CC1 + chlorine, ClCl = CON1CCN(C(N)Cl)CC1 + hydrogen chloride, Cl: -1.602 | -1.586
CON1CCN(CO)CC1 = CON1CCN(C=O)CC1 + hydrogen, [H][H]: 0.076 | -0.301
CON1CCN(CO)CC1 + chlorine, ClCl = CON1CCN(CO)C(Cl)C1 + hydrogen chloride, Cl: -1.376 | -1.372
CON1CCN(Cl)CC1 + chlorine, ClCl = ClCON1CCN(Cl)CC1 + hydrogen chloride, Cl: -1.427 | -1.391
CON1CCN(Cl)CC1 + chlorine, ClCl = CON1CCN(Cl)C(Cl)C1 + hydrogen chloride, Cl: -1.268 | -1.242
CON1CCN(N(C)C)CC1 + chlorine, ClCl = CON1CCN(N(C)C)CC1Cl + hydrogen chloride, Cl: -1.359 | -1.333
CON1CCN(N(C)C)CC1 + chlorine, ClCl = CN(C)N1CCN(OCCl)CC1 + hydrogen chloride, Cl: -1.264 | -1.241